Enthalpies of isomers (computed, isolated molecules, 298.15 K):

**C4H9NO3S (±0.008 eV)**

isomer,relative enthalpy (eV)
CS(=O)(=O)C/C=N/CO,0.000
CS(=O)(=O)C/C=N\CO,0.076

**C7H9N3O3 (±0.02 eV)**

isomer,relative enthalpy (eV)
CC(=O)Nc1cc(OC(C)=O)[nH]n1,0.000
COC(=O)c1cc(NC(C)=O)[nH]n1,0.018
CC(=O)Nc1cc(NC(C)=O)on1,0.626
[N-]=[N+]=NC(=O)[C@H]1CCC[C@@H]1C(=O)O,0.922
O/C(=C\N1CCOC1)c1ncno1,2.622
CC(=O)/C(=N/O)NCc1ccon1,3.260

**C7H8O (±0.008 eV)**

isomer,relative enthalpy (eV)
C=C/C=C/C=C/C=O,0.000
C=C/C=C\C=C\C=O,0.074
C=C/C=C/C=C\C=O,0.117
C=C/C=C\C=C/C=O,0.202

**C12H21BN2O7S (±0.014 eV)**

isomer,relative enthalpy (eV)
CO[C@H]1C[C@]2(B(O)O)C[C@@H]2[C@@](N(C(C)=O)C(C)=O)(S(N)(=O)=O)C1,0.000
CO[C@H]1C[C@]2(B(O)O)C[C@@H]2[C@](N(C(C)=O)C(C)=O)(S(N)(=O)=O)C1,0.165

**C21H18N2O (±0.015 eV)**

isomer,relative enthalpy (eV)
O=C(Nc1cccnc1)c1cc(/C=C/C2CC2)cc2ccccc12,0.000
O=C(Nc1cccnc1)c1cc(/C=C\C2CC2)cc2ccccc12,0.067

**C10H14N4O5S (±0.013 eV)**

isomer,relative enthalpy (eV)
NC[C@H]1OCN[C@@H]1S(=O)(=O)N(C(=O)O)c1ccccn1,0.000
NC[C@H]1OCN[C@H]1S(=O)(=O)N(C(=O)O)c1ccccn1,0.215

**C20H30N2O (±0.014 eV)**

isomer,relative enthalpy (eV)
CN[C@H]1CC[C@H]2[C@H](COc3ccccc3)[C@H]3CNCC[C@H]3[C@H]2C1,0.000
CN[C@H]1CC[C@H]2[C@@H](COc3ccccc3)[C@@H]3CNCC[C@H]3[C@H]2C1,0.014
CN[C@H]1CC[C@@H]2[C@H](COc3ccccc3)[C@H]3CNCC[C@H]3[C@H]2C1,0.036
CN[C@H]1CC[C@H]2[C@@H](COc3ccccc3)[C@H]3CNCC[C@H]3[C@H]2C1,0.300

**C15H23BO3S (±0.013 eV)**

isomer,relative enthalpy (eV)
C[C@H]1CCCS[C@@]1(Cc1cccc(CCO)c1)B(O)O,0.000
C[C@H]1CCCS[C@]1(Cc1cccc(CCO)c1)B(O)O,0.151